Computed effects of one substituent (isolated molecules, 298.15 K, machine-learned potential, ±0.6 kcal/mol)

**Bond dissociation enthalpy**

| substituent | molecule | product | bond dissociation enthalpy (kcal/mol) |
| --- | --- | --- | --- |
| tert-butyl | CC(C)(C)CC(O)C(=O)O | CC(C)(C)CC([O])C(=O)O + [H] | 108.0 |
| acetyl | CC(=O)CC(O)C(=O)O | CC(=O)CC([O])C(=O)O + [H] | 109.2 |
| mercapto | O=C(O)C(O)CS | [O]C(CS)C(=O)O + [H] | 109.4 |
| carboxymethyl | O=C(O)CCC(O)C(=O)O | [O]C(CCC(=O)O)C(=O)O + [H] | 109.5 |
| 2-furyl | O=C(O)C(O)Cc1ccco1 | [O]C(Cc1ccco1)C(=O)O + [H] | 108.7 |
| H | lactic acid (CC(O)C(=O)O) | CC([O])C(=O)O + [H] | 108.8 |

| substituent | molecule | product | bond dissociation enthalpy (kcal/mol) |
| --- | --- | --- | --- |
| methylsulfonyl | CC(=O)Nc1ccc(S(C)(=O)=O)s1 | CC(=O)Nc1[c]cc(S(C)(=O)=O)s1 + [H] | 116.4 |
| carbamoyl | CC(=O)Nc1ccc(C(N)=O)s1 | CC(=O)Nc1[c]cc(C(N)=O)s1 + [H] | 116.3 |
| ethyl | CCc1ccc(NC(C)=O)s1 | CCc1c[c]c(NC(C)=O)s1 + [H] | 115.9 |
| cyclopropyl | CC(=O)Nc1ccc(C2CC2)s1 | CC(=O)Nc1[c]cc(C2CC2)s1 + [H] | 115.8 |
| fluoro | CC(=O)Nc1ccc(F)s1 | CC(=O)Nc1[c]cc(F)s1 + [H] | 116.0 |
| chloro | CC(=O)Nc1ccc(Cl)s1 | CC(=O)Nc1[c]cc(Cl)s1 + [H] | 116.0 |
| hydroxymethyl | CC(=O)Nc1ccc(CO)s1 | CC(=O)Nc1[c]cc(CO)s1 + [H] | 116.1 |
| vinyl | C=Cc1ccc(NC(C)=O)s1 | C=Cc1c[c]c(NC(C)=O)s1 + [H] | 116.1 |
| benzyl | CC(=O)Nc1ccc(Cc2ccccc2)s1 | CC(=O)Nc1[c]cc(Cc2ccccc2)s1 + [H] | 115.8 |
| phenyl | CC(=O)Nc1ccc(-c2ccccc2)s1 | CC(=O)Nc1[c]cc(-c2ccccc2)s1 + [H] | 116.0 |
| isopropyl | CC(=O)Nc1ccc(C(C)C)s1 | CC(=O)Nc1[c]cc(C(C)C)s1 + [H] | 115.8 |
| mercapto | CC(=O)Nc1ccc(S)s1 | CC(=O)Nc1[c]cc(S)s1 + [H] | 115.9 |
| dimethylamino | CC(=O)Nc1ccc(N(C)C)s1 | CC(=O)Nc1[c]cc(N(C)C)s1 + [H] | 115.5 |
| methoxy | COc1ccc(NC(C)=O)s1 | COc1c[c]c(NC(C)=O)s1 + [H] | 115.7 |
| methoxycarbonyl | COC(=O)c1ccc(NC(C)=O)s1 | COC(=O)c1c[c]c(NC(C)=O)s1 + [H] | 116.4 |
| methyl | CC(=O)Nc1ccc(C)s1 | CC(=O)Nc1[c]cc(C)s1 + [H] | 115.9 |
| trifluoromethyl | CC(=O)Nc1ccc(C(F)(F)F)s1 | CC(=O)Nc1[c]cc(C(F)(F)F)s1 + [H] | 116.8 |
| carboxy | CC(=O)Nc1ccc(C(=O)O)s1 | CC(=O)Nc1[c]cc(C(=O)O)s1 + [H] | 116.5 |
| aminomethyl | CC(=O)Nc1ccc(CN)s1 | CC(=O)Nc1[c]cc(CN)s1 + [H] | 115.8 |
| cyano | CC(=O)Nc1ccc(C#N)s1 | CC(=O)Nc1[c]cc(C#N)s1 + [H] | 116.8 |

**Deprotonation enthalpy**

| substituent | molecule | product | deprotonation enthalpy (kcal/mol) |
| --- | --- | --- | --- |
| methylsulfonyl | CS(=O)(=O)c1c[nH]c(S(C)(=O)=O)n1 | CS(=O)(=O)c1c[n-]c(S(C)(=O)=O)n1 | 317.3 |
| fluoro | CS(=O)(=O)c1c[nH]c(F)n1 | CS(=O)(=O)c1c[n-]c(F)n1 | 320.8 |
| chloro | CS(=O)(=O)c1c[nH]c(Cl)n1 | CS(=O)(=O)c1c[n-]c(Cl)n1 | 318.9 |
| isopropyl | CC(C)c1nc(S(C)(=O)=O)c[nH]1 | CC(C)c1nc(S(C)(=O)=O)c[n-]1 | 330.5 |
| dimethylamino | CN(C)c1nc(S(C)(=O)=O)c[nH]1 | CN(C)c1nc(S(C)(=O)=O)c[n-]1 | 330.0 |
| ethynyl | C#Cc1nc(S(C)(=O)=O)c[nH]1 | C#Cc1nc(S(C)(=O)=O)c[n-]1 | 324.3 |
| benzyl | CS(=O)(=O)c1c[nH]c(Cc2ccccc2)n1 | CS(=O)(=O)c1c[n-]c(Cc2ccccc2)n1 | 329.3 |
| hydroxymethyl | CS(=O)(=O)c1c[nH]c(CO)n1 | CS(=O)(=O)c1c[n-]c(CO)n1 | 324.9 |
| acetamido | CC(=O)Nc1nc(S(C)(=O)=O)c[nH]1 | CC(=O)Nc1nc(S(C)(=O)=O)c[n-]1 | 326.1 |
| hydroxy | CS(=O)(=O)c1c[nH]c(O)n1 | CS(=O)(=O)c1c[n-]c(O)n1 | 328.6 |
| methyl | Cc1nc(S(C)(=O)=O)c[nH]1 | Cc1nc(S(C)(=O)=O)c[n-]1 | 331.5 |
| amino | CS(=O)(=O)c1c[nH]c(N)n1 | CS(=O)(=O)c1c[n-]c(N)n1 | 330.3 |
| bromo | CS(=O)(=O)c1c[nH]c(Br)n1 | CS(=O)(=O)c1c[n-]c(Br)n1 | 320.7 |
| cyano | CS(=O)(=O)c1c[nH]c(C#N)n1 | CS(=O)(=O)c1c[n-]c(C#N)n1 | 312.7 |
| formyl | CS(=O)(=O)c1c[nH]c(C=O)n1 | CS(=O)(=O)c1c[n-]c(C=O)n1 | 322.3 |
| nitro | CS(=O)(=O)c1c[nH]c([N+](=O)[O-])n1 | CS(=O)(=O)c1c[n-]c([N+](=O)[O-])n1 | 312.6 |
| vinyl | C=Cc1nc(S(C)(=O)=O)c[nH]1 | C=Cc1nc(S(C)(=O)=O)c[n-]1 | 327.3 |
| carboxy | CS(=O)(=O)c1c[nH]c(C(=O)O)n1 | CS(=O)(=O)c1c[n-]c(C(=O)O)n1 | 318.2 |
| acetyl | CC(=O)c1nc(S(C)(=O)=O)c[nH]1 | CC(=O)c1nc(S(C)(=O)=O)c[n-]1 | 325.8 |
| acetoxy | CC(=O)Oc1nc(S(C)(=O)=O)c[nH]1 | CC(=O)Oc1nc(S(C)(=O)=O)c[n-]1 | 322.3 |